Calculated conformers of Cc1cc(CN[C@@H]2CCC[C@](O)(Cl)O2)cc(F)c1C(F)F (isolated molecules, atoms numbered as in the SMILES, hydrogens last, ±0.4 kJ/mol)

conformer,shape,ΔE (kJ/mol)
1,C3-C4-C5-N6 51°; C4-C5-N6-C7 61°; C5-N6-C7-C8 176°; C10-C11-O12-H36 178°; C16-C18-C19-F20 -126°; N6 on C7 equatorial; O12 on C11 axial; Cl13 on C11 equatorial,0.0
2,C3-C4-C5-N6 143°; C4-C5-N6-C7 171°; C5-N6-C7-C8 -179°; C10-C11-O12-H36 -178°; C16-C18-C19-F20 -118°; N6 on C7 equatorial; O12 on C11 axial; Cl13 on C11 equatorial,2.7
3,C3-C4-C5-N6 140°; C4-C5-N6-C7 173°; C5-N6-C7-C8 -179°; C10-C11-O12-H36 -178°; C16-C18-C19-F20 -126°; N6 on C7 equatorial; O12 on C11 axial; Cl13 on C11 equatorial,2.7
4,C3-C4-C5-N6 69°; C4-C5-N6-C7 48°; C5-N6-C7-C8 179°; C10-C11-O12-H36 177°; C16-C18-C19-F20 125°; N6 on C7 equatorial; O12 on C11 axial; Cl13 on C11 equatorial,15.8